Proton affinity by substituent, computed (gas phase, 298.15 K, ±0.5 kcal/mol)

{"substituent": "carboxymethyl", "molecule": "O=C(O)CCC(O)CO", "product": "O=C(O)CCC([OH2+])CO", "proton_affinity_kcal_per_mol": 212.9}
{"substituent": "silyl", "molecule": "OCC(O)C[SiH3]", "product": "OCC([OH2+])C[SiH3]", "proton_affinity_kcal_per_mol": 196.4}
{"substituent": "4-nitrophenyl", "molecule": "O=[N+]([O-])c1ccc(CC(O)CO)cc1", "product": "O=[N+]([O-])c1ccc(CC([OH2+])CO)cc1", "proton_affinity_kcal_per_mol": 193.9}
{"substituent": "4-methoxyphenyl", "molecule": "COc1ccc(CC(O)CO)cc1", "product": "COc1ccc(CC([OH2+])CO)cc1", "proton_affinity_kcal_per_mol": 204.0}
{"substituent": "chloro", "molecule": "OCC(O)CCl", "product": "OCC([OH2+])CCl", "proton_affinity_kcal_per_mol": 191.6}